## Conformers (calculated, isolated molecules, atoms numbered as in the SMILES, hydrogens last, ±0.4 kJ/mol)

### CS[C@@H]1C=C[C@H](C(=O)O)C=C1

conformer: shape | ΔE (kJ/mol)
1: C1-S2-C3-C4 62°; C5-C6-C7-O8 -114°; C6-C7-O9-H19 -178° | 0.00
2: C1-S2-C3-C4 -179°; C5-C6-C7-O8 115°; C6-C7-O9-H19 0° | 14.79
3: C1-S2-C3-C4 -163°; C5-C6-C7-O8 -131°; C6-C7-O9-H19 179° | 14.93
4: C1-S2-C3-C4 61°; C5-C6-C7-O8 145°; C6-C7-O9-H19 3° | 15.85
5: C1-S2-C3-C4 64°; C5-C6-C7-O8 -14°; C6-C7-O9-H19 -2° | 22.69

### CS[C@@H]1C=C[C@@H](C(=O)O)C=C1

1: C1-S2-C3-C4 63°; C5-C6-C7-O8 121°; C6-C7-O9-H19 180° | 0.00
2: C1-S2-C3-C4 -72°; C5-C6-C7-O8 122°; C6-C7-O9-H19 180° | 10.58
3: C1-S2-C3-C4 -72°; C5-C6-C7-O8 1°; C6-C7-O9-H19 180° | 10.68
4: C1-S2-C3-C4 63°; C5-C6-C7-O8 -115°; C6-C7-O9-H19 1° | 13.20
5: C1-S2-C3-C4 -160°; C5-C6-C7-O8 -144°; C6-C7-O9-H19 -3° | 23.45

### CC(=O)O[C@H](Cc1ccc(C)cc1)[S@@](C)=O

1: C1-C2-O4-C5 172°; C2-O4-C5-C6 -131°; O4-C5-C6-C7 60°; C5-C6-C7-C8 -94°; O4-C5-S14-C15 -51° | 0.00
2: C1-C2-O4-C5 179°; C2-O4-C5-C6 -88°; O4-C5-C6-C7 176°; C5-C6-C7-C8 -79°; O4-C5-S14-C15 -45° | 2.78
3: C1-C2-O4-C5 176°; C2-O4-C5-C6 -131°; O4-C5-C6-C7 72°; C5-C6-C7-C8 84°; O4-C5-S14-C15 63° | 3.57
4: C1-C2-O4-C5 175°; C2-O4-C5-C6 -139°; O4-C5-C6-C7 72°; C5-C6-C7-C8 -95°; O4-C5-S14-C15 65° | 3.66
5: C1-C2-O4-C5 -180°; C2-O4-C5-C6 -83°; O4-C5-C6-C7 -53°; C5-C6-C7-C8 -101°; O4-C5-S14-C15 44° | 9.39

### C[C@H](c1[nH]ccc1F)N1CS[C@H]2CCCC[C@]23SCS[C@H]13

1: C1-C2-C3-N4 -135°; C1-C2-N9-C10 53° | 0.00
2: C1-C2-C3-N4 132°; C1-C2-N9-C10 -61° | 2.32
3: C1-C2-C3-N4 -62°; C1-C2-N9-C10 -43° | 2.85
4: C1-C2-C3-N4 133°; C1-C2-N9-C10 -57° | 4.21
5: C1-C2-C3-N4 152°; C1-C2-N9-C10 -149° | 9.63

### C[C@H](c1[nH]ccc1F)N1CS[C@H]2CCCC[C@]23SCS[C@@H]13

1: C1-C2-C3-N4 -165°; C1-C2-N9-C10 58°; C2 on N9 equatorial; C13 on C12 equatorial; C16 on C17 axial; S18 on C17 equatorial; S20 on C21 equatorial; S11 on C12 axial; S18 on C17 axial; C21 on C17 equatorial | 0.00
2: C1-C2-C3-N4 -91°; C1-C2-N9-C10 -36°; C2 on N9 equatorial; C13 on C12 equatorial; C16 on C17 axial; S18 on C17 equatorial; S20 on C21 equatorial; S11 on C12 axial; S18 on C17 axial; C21 on C17 equatorial | 11.86
3: C1-C2-C3-N4 -169°; C1-C2-N9-C10 57° | 22.66
4: C1-C2-C3-N4 -170°; C1-C2-N9-C10 57° | 23.04

### C[C@H](c1[nH]ccc1F)N1CS[C@H]2CCCC[C@@]23SCS[C@H]13

1: C1-C2-C3-N4 160°; C1-C2-N9-C10 69° | 0.00
2: C1-C2-C3-N4 -166°; C1-C2-N9-C10 -73° | 8.58
3: C1-C2-C3-N4 -73°; C1-C2-N9-C10 -45° | 11.48
4: C1-C2-C3-N4 159°; C1-C2-N9-C10 67° | 12.10